Isomers, computed (isolated molecules, 298.15 K)

**C8H12O4S (±0.6 kcal/mol)**

isomer                           enthalpy above the lowest of these (kcal/mol)
CC(=O)C/C(O)=C/C(=O)C[S@@](C)=O  29.3
CS(=O)(=O)CC(=O)/C=C(\O)C1CC1    37.0
CC(=O)CCOC(=S)CCC(=O)O           4.6
CSCC(=O)OC(=O)CCC(C)=O           1.0
CC(=O)CCC(=O)SCOC(C)=O           0.1
C=CCCC(=O)OC(=O)C[S@@](C)=O      32.0
C=C(C)CC(=O)/C=C(\O)S(C)(=O)=O   38.3
CC(=O)CCSC(=O)COC(C)=O           0.0
CC(=O)C/C=C/C(=O)CS(C)(=O)=O     31.0
C=C(C)CC(=O)OC(=O)C[S@@](C)=O    28.8
C=C(C)CC(=O)C(=O)CS(C)(=O)=O     37.0
CC(=O)CC(=O)/C=C/CS(C)(=O)=O     30.1

**C10H22N2 (±0.2 kcal/mol)**

isomer                           enthalpy above the lowest of these (kcal/mol)
CC[C@@H]1C[C@@H](CN)CC[C@@H]1CN  1.5
CC[C@@H]1C[C@H](CN)CC[C@@H]1CN   1.0
CC[C@@H]1C[C@H](CN)CC[C@H]1CN    0.0
CC[C@@H]1C[C@@H](CN)CC[C@H]1CN   1.8

**C6H7F3O4 (±0.2 kcal/mol)**

isomer                          enthalpy above the lowest of these (kcal/mol)
CC(=O)O[C@@H](O)/C=C/OC(F)(F)F  0.0
CC(=O)O[C@@H](O)/C=C\OC(F)(F)F  0.9

**C4H8FNS (±0.3 kcal/mol)**

isomer            enthalpy above the lowest of these (kcal/mol)
C/N=C(/CF)SC      0.0
FN1CC[C@@H](S)C1  29.4
CSC/N=C/CF        4.7
NCCC(=S)CF        1.1